Conformers (calculated, isolated molecules, atoms numbered as in the SMILES, hydrogens last, ±0.1 kcal/mol):

**NCc1cocc1S**

conformer	shape	ΔE (kcal/mol)
1	H9-N1-C2-C3 -178°; N1-C2-C3-C4 -118°; C6-C7-S8-H15 144°	0.00
2	H9-N1-C2-C3 56°; N1-C2-C3-C4 -111°; C6-C7-S8-H15 -113°	0.85
3	H9-N1-C2-C3 177°; N1-C2-C3-C4 -114°; C6-C7-S8-H15 94°	2.28
4	H9-N1-C2-C3 55°; N1-C2-C3-C4 -109°; C6-C7-S8-H15 4°	2.60

**N[C@H](CF)CCF**

conformer	shape	ΔE (kcal/mol)
1	H8-N1-C2-C3 -49°; N1-C2-C3-F4 62°; N1-C2-C5-C6 -56°; C2-C5-C6-F7 -57°	0.00
2	H8-N1-C2-C3 -52°; N1-C2-C3-F4 54°; N1-C2-C5-C6 -172°; C2-C5-C6-F7 -73°	0.94
3	H8-N1-C2-C3 64°; N1-C2-C3-F4 -69°; N1-C2-C5-C6 178°; C2-C5-C6-F7 55°	0.99
4	H8-N1-C2-C3 -51°; N1-C2-C3-F4 62°; N1-C2-C5-C6 -63°; C2-C5-C6-F7 -177°	1.20
5	H8-N1-C2-C3 -174°; N1-C2-C3-F4 65°; N1-C2-C5-C6 59°; C2-C5-C6-F7 -174°	1.60

**FC(F)(F)Oc1nccc(C2CC2)n1**

conformer	shape	ΔE (kcal/mol)
1	F1-C2-O5-C6 -63°; C2-O5-C6-N7 -178°; C9-C10-C11-C12 146°	0.00
2	F1-C2-O5-C6 -61°; C2-O5-C6-N7 -1°; C9-C10-C11-C12 -145°	0.28
3	F1-C2-O5-C6 -62°; C2-O5-C6-N7 0°; C9-C10-C11-C12 -33°	2.19
4	F1-C2-O5-C6 -62°; C2-O5-C6-N7 -180°; C9-C10-C11-C12 37°	2.20

**CN(C)/C=C(/O)CC1CCC1**

conformer	shape	ΔE (kcal/mol)
1	C1-N2-C4-C5 -117°; C4-C5-O6-H19 2°; C4-C5-C7-C8 -108°; C5-C7-C8-C9 174°	0.00
2	C1-N2-C4-C5 -124°; C4-C5-O6-H19 0°; C4-C5-C7-C8 -106°; C5-C7-C8-C9 -68°	0.82
3	C1-N2-C4-C5 119°; C4-C5-O6-H19 173°; C4-C5-C7-C8 -116°; C5-C7-C8-C9 -179°	1.82
4	C1-N2-C4-C5 125°; C4-C5-O6-H19 -1°; C4-C5-C7-C8 -107°; C5-C7-C8-C9 174°	4.29

**CN(C)/C=C(\O)CC1CCC1**

conformer	shape	ΔE (kcal/mol)
1	C1-N2-C4-C5 116°; C4-C5-O6-H19 1°; C4-C5-C7-C8 114°; C5-C7-C8-C9 -66°	0.00
2	C1-N2-C4-C5 118°; C4-C5-O6-H19 0°; C4-C5-C7-C8 4°; C5-C7-C8-C9 71°	0.71
3	C1-N2-C4-C5 -123°; C4-C5-O6-H19 1°; C4-C5-C7-C8 100°; C5-C7-C8-C9 -58°	1.17

**C=C[C@H](CC(C)=O)S/C=C\c1ccc(F)cc1**

conformer	shape	ΔE (kcal/mol)
1	C1-C2-C3-C4 7°; C2-C3-C4-C5 172°; C3-C4-C5-C6 118°; C2-C3-S8-C9 -152°; C3-S8-C9-C10 -150°	0.00
2	C1-C2-C3-C4 10°; C2-C3-C4-C5 71°; C3-C4-C5-C6 -160°; C2-C3-S8-C9 62°; C3-S8-C9-C10 158°	0.12
3	C1-C2-C3-C4 -123°; C2-C3-C4-C5 165°; C3-C4-C5-C6 144°; C2-C3-S8-C9 -68°; C3-S8-C9-C10 -171°	0.21
4	C1-C2-C3-C4 -124°; C2-C3-C4-C5 163°; C3-C4-C5-C6 150°; C2-C3-S8-C9 -68°; C3-S8-C9-C10 -172°	0.22
5	C1-C2-C3-C4 -120°; C2-C3-C4-C5 174°; C3-C4-C5-C6 120°; C2-C3-S8-C9 -160°; C3-S8-C9-C10 -148°	0.62